Computed electron affinities of radicals (isolated molecules, 298.15 K, ±0.02 eV)

| radical | anion | electron affinity (eV) |
| --- | --- | --- |
| C#CCN(C)C([CH2])=O | C#CCN(C)C([CH2-])=O | 1.747 |
| O=C(O)[CH]CC(=O)Br | O=C(O)[CH-]CC(=O)Br | 2.458 |
| O=C(Br)[CH]CC(=O)O | O=C(Br)[CH-]CC(=O)O | 3.261 |
| [C]#CCN(C)C(C)=O | [C-]#CCN(C)C(C)=O | 3.362 |
| [O]C(=O)CCC(=O)Br | O=C([O-])CCC(=O)Br | 3.895 |